**Electron affinities of radicals (calculated, gas phase, 298.15 K, machine-learned potential, ±0.7 kcal/mol)**

| radical | anion | electron affinity (kcal/mol) |
| --- | --- | --- |
| [CH2]C(=O)Oc1cccc(S(=O)(=O)NCBr)c1 | [CH2-]C(=O)Oc1cccc(S(=O)(=O)NCBr)c1 | 64.5 |
| [CH2]C(=O)Oc1cccc(S(=O)(=O)NCC(=O)O)c1 | [CH2-]C(=O)Oc1cccc(S(=O)(=O)NCC(=O)O)c1 | 70.2 |
| CC(=O)Oc1cccc(S(=O)(=O)[N]CC(=O)O)c1 | CC(=O)Oc1cccc(S(=O)(=O)[N-]CC(=O)O)c1 | 91.2 |
| CC(=O)Oc1cccc(S(=O)(=O)N[CH]C(=O)O)c1 | CC(=O)Oc1cccc(S(=O)(=O)N[CH-]C(=O)O)c1 | 53.3 |
| CC(=O)Oc1cccc(S(=O)(=O)NCC([O])=O)c1 | CC(=O)Oc1cccc(S(=O)(=O)NCC(=O)[O-])c1 | 102.4 |
| [CH2]C(=O)Oc1cccc(S(=O)(=O)NCC(C)C)c1 | [CH2-]C(=O)Oc1cccc(S(=O)(=O)NCC(C)C)c1 | 60.8 |
| CC(=O)Oc1cccc(S(=O)(=O)[N]CC(C)C)c1 | CC(=O)Oc1cccc(S(=O)(=O)[N-]CC(C)C)c1 | 74.3 |
| [CH2]C(=O)Oc1cccc(S(=O)(=O)NCC(N)=O)c1 | [CH2-]C(=O)Oc1cccc(S(=O)(=O)NCC(N)=O)c1 | 71.4 |
| CC(=O)Oc1cccc(S(=O)(=O)[N]CC(N)=O)c1 | CC(=O)Oc1cccc(S(=O)(=O)[N-]CC(N)=O)c1 | 84.5 |
| CC(=O)Oc1cccc(S(=O)(=O)N[CH]C(N)=O)c1 | CC(=O)Oc1cccc(S(=O)(=O)N[CH-]C(N)=O)c1 | 47.1 |
| CC(=O)Oc1cccc(S(=O)(=O)NCC([NH])=O)c1 | CC(=O)Oc1cccc(S(=O)(=O)NCC([NH-])=O)c1 | 78.8 |
| [CH2]C(=O)Oc1cccc(S(=O)(=O)NCC2CC2)c1 | [CH2-]C(=O)Oc1cccc(S(=O)(=O)NCC2CC2)c1 | 62.5 |
| CC(=O)Oc1cccc(S(=O)(=O)[N]CC2CC2)c1 | CC(=O)Oc1cccc(S(=O)(=O)[N-]CC2CC2)c1 | 74.9 |
| [CH2]C(=O)Oc1cccc(S(=O)(=O)NCCO)c1 | [CH2-]C(=O)Oc1cccc(S(=O)(=O)NCCO)c1 | 70.5 |
| CC(=O)Oc1cccc(S(=O)(=O)[N]CCO)c1 | CC(=O)Oc1cccc(S(=O)(=O)[N-]CCO)c1 | 79.4 |
| [CH2]C(=O)Oc1cccc(S(=O)(=O)NCF)c1 | [CH2-]C(=O)Oc1cccc(S(=O)(=O)NCF)c1 | 58.8 |
| CC(=O)Oc1cccc(S(=O)(=O)[N]CF)c1 | CC(=O)Oc1cccc(S(=O)(=O)[N-]CF)c1 | 85.2 |
| [CH2]C(=O)c1cccc(S(=O)(=O)NCBr)c1 | [CH2-]C(=O)c1cccc(S(=O)(=O)NCBr)c1 | 57.1 |
| [CH2]C(=O)c1cccc(S(=O)(=O)NCC(F)(F)F)c1 | [CH2-]C(=O)c1cccc(S(=O)(=O)NCC(F)(F)F)c1 | 60.8 |
| CC(=O)c1cccc(S(=O)(=O)[N]CC(F)(F)F)c1 | CC(=O)c1cccc(S(=O)(=O)[N-]CC(F)(F)F)c1 | 87.7 |
| [CH2]C(=O)c1cccc(S(=O)(=O)NCC=O)c1 | [CH2-]C(=O)c1cccc(S(=O)(=O)NCC=O)c1 | 61.1 |
| CC(=O)c1cccc(S(=O)(=O)[N]CC=O)c1 | CC(=O)c1cccc(S(=O)(=O)[N-]CC=O)c1 | 86.7 |
| CC(=O)c1cccc(S(=O)(=O)N[CH]C=O)c1 | CC(=O)c1cccc(S(=O)(=O)N[CH-]C=O)c1 | 62.3 |
| [CH2]C(=O)c1cccc(S(=O)(=O)NCCO)c1 | [CH2-]C(=O)c1cccc(S(=O)(=O)NCCO)c1 | 58.8 |
| CC(=O)c1cccc(S(=O)(=O)[N]CCO)c1 | CC(=O)c1cccc(S(=O)(=O)[N-]CCO)c1 | 84.0 |
| [CH2]C(=O)c1cccc(S(=O)(=O)NCCl)c1 | [CH2-]C(=O)c1cccc(S(=O)(=O)NCCl)c1 | 56.8 |
| CC(=O)c1cccc(S(=O)(=O)[N]CCl)c1 | CC(=O)c1cccc(S(=O)(=O)[N-]CCl)c1 | 92.7 |